Calculated isomers (isolated molecules, 298.15 K):

**C5H12N2 (±0.17 kcal/mol)**

isomer: enthalpy above the lowest of these (kcal/mol)
CC(C)[N@]1C[C@@H]1N: 2.8
CC(C)[N@]1C[C@H]1N: 0.0

**C12H24N4O3S2 (±0.3 kcal/mol)**

CC(=O)N[C@]1(C)C[C@H](N(C)[C@@H]2CC[C@@H](S(N)(=O)=O)S2)CN1: 3.2
CC(=O)N[C@]1(C)C[C@H](N(C)[C@H]2CC[C@@H](S(N)(=O)=O)S2)CN1: 2.4
CC(=O)N[C@]1(C)C[C@H](N(C)[C@H]2CC[C@H](S(N)(=O)=O)S2)CN1: 1.6
CC(=O)N[C@]1(C)C[C@H](N(C)[C@@H]2CC[C@H](S(N)(=O)=O)S2)CN1: 0.0

**C13H17FO2 (±0.7 kcal/mol)**

C=C(C)C(Cc1ccc(F)cc1)(OC)OC: 40.7
C=C(C)CC(OC)(OC)c1ccc(F)cc1: 40.2
CO[C@](O)(CC1CCC1)c1ccc(F)cc1: 35.7
CCC[C@H](C)OC(=O)Cc1ccc(F)cc1: 0.0

**C14H20O3Si (±0.8 kcal/mol)**

COc1ccc([C@H](O)/C=C/C(=O)[Si](C)(C)C)cc1: 53.9
COc1ccc(CC(=O)/C=C(\O)[Si](C)(C)C)cc1: 33.3
COc1ccc(CC(=O)C(=O)C[Si](C)(C)C)cc1: 28.9
COC(=O)[C@H]1COCc2cc([Si](C)(C)C)ccc21: 21.7
Cc1ccc(CC(=O)OC(=O)C[Si](C)(C)C)cc1: 0.0

**C10H14F7O2PS (±0.3 kcal/mol)**

C[C@H]1[C@H](F)C[C@H](OC(F)(F)F)S[C@@]1(OC(F)(F)F)P(C)C: 3.4
C[C@H]1[C@H](F)C[C@@H](OC(F)(F)F)S[C@@]1(OC(F)(F)F)P(C)C: 1.8
C[C@H]1[C@@H](F)C[C@H](OC(F)(F)F)S[C@]1(OC(F)(F)F)P(C)C: 1.6
C[C@H]1[C@H](F)C[C@H](OC(F)(F)F)S[C@]1(OC(F)(F)F)P(C)C: 0.0

**C9H13Cl2N3O4 (±0.3 kcal/mol)**

COc1c(N)nc(O)nc1O[C@H](Cl)[C@@H](CCl)OC: 0.8
COc1c(N)nc(O)nc1O[C@H](Cl)[C@H](CCl)OC: 0.0

**C8H12F2O (±0.2 kcal/mol)**

CC(=O)[C@H]1CC[C@H](C(F)F)C1: 0.7
CC(=O)[C@H]1CC[C@@H](C(F)F)C1: 0.0

**C12H13NO5 (±0.3 kcal/mol)**

COCCC(=O)/C=C(/O)c1ccc([N+](=O)[O-])cc1: 13.3
COCCC(=O)/C=C(\O)c1ccc([N+](=O)[O-])cc1: 0.0